Electron affinities of radicals, computed (isolated molecules, 298.15 K, from a machine-learned potential, ±0.03 eV):

| radical | anion | electron affinity (eV) |
| --- | --- | --- |
| [CH2]C(=O)NCCCCC(F)(F)F | [CH2-]C(=O)NCCCCC(F)(F)F | 1.841 |
| [CH2]C(=O)Nc1ccc(-c2ccccc2)cn1 | [CH2-]C(=O)Nc1ccc(-c2ccccc2)cn1 | 2.127 |
| O=C([CH]c1n[nH]c(B(O)O)n1)c1cccnc1 | O=C([CH-]c1n[nH]c(B(O)O)n1)c1cccnc1 | 2.473 |
| CC(=O)[N]CCCCC(F)(F)F | CC(=O)[N-]CCCCC(F)(F)F | 2.936 |
| CC(=O)[N]c1ccc(-c2ccccc2)cn1 | CC(=O)[N-]c1ccc(-c2ccccc2)cn1 | 2.978 |
| O=C([N]c1ccccc1)c1nccc2cn[nH]c12 | O=C([N-]c1ccccc1)c1nccc2cn[nH]c12 | 3.083 |
| O=C(Nc1ccccc1)c1nccc2c1[N]N=C2 | O=C(Nc1ccccc1)c1nccc2cn[n-]c12 | 3.537 |
| CN(C)c1cc(C([O])=O)no1 | CN(C)c1cc(C(=O)[O-])no1 | 3.742 |
| O=C(CC1=N[N]C(B(O)O)=N1)c1cccnc1 | O=C(Cc1n[n-]c(B(O)O)n1)c1cccnc1 | 4.029 |
| [O]B(O)c1nc(CC(=O)c2cccnc2)n[nH]1 | O=C(Cc1n[nH]c(B([O-])O)n1)c1cccnc1 | 4.088 |